## Bond dissociation enthalpies (calculated, gas phase, 298.15 K, machine-learned potential, ±1.8 kJ/mol)

### CC(C)=C=O

bond: radicals formed; bond dissociation enthalpy (kJ/mol)
- C-C: [CH3] (methyl radical) + C[C]=C=O; 373
- C-H: [CH2]C(C)=C=O + [H] (hydrogen atom); 376

### CC(C)CC(=C=O)S(C)=O

- C-C: [CH3] (methyl radical) + C[CH]CC(=C=O)S(C)=O; 374
- C-C: C[CH]C (isopropyl radical) + [CH2]C(=C=O)S(C)=O; 333
- C-C: [CH2]C(C)C + CS(=O)[C]=C=O; 361
- C-S: CC(C)C[C]=C=O + C[S]=O; 227
- C-S: CC(C)CC(=C=O)[S]=O + [CH3] (methyl radical); 217
- C-H: [CH2]C(C)CC(=C=O)S(C)=O + [H] (hydrogen atom); 427
- C-H: C[C](C)CC(=C=O)S(C)=O + [H] (hydrogen atom); 408
- C-H: CC(C)[CH]C(=C=O)S(C)=O + [H] (hydrogen atom); 382
- C-H: [CH2]S(=O)C(=C=O)CC(C)C + [H] (hydrogen atom); 423

### CC(C)CC(Cl)=C=O

- C-C: [CH3] (methyl radical) + C[CH]CC(Cl)=C=O; 374
- C-C: C[CH]C (isopropyl radical) + [CH2]C(Cl)=C=O; 326
- C-C: [CH2]C(C)C + O=C=[C]Cl; 386
- C-Cl: CC(C)C[C]=C=O + [Cl] (chlorine atom); 327
- C-H: [CH2]C(C)CC(Cl)=C=O + [H] (hydrogen atom); 426
- C-H: C[C](C)CC(Cl)=C=O + [H] (hydrogen atom); 407
- C-H: CC(C)[CH]C(Cl)=C=O + [H] (hydrogen atom); 378

### CC(C)CC=C=O

- C-C: [CH3] (methyl radical) + C[CH]CC=C=O; 373
- C-C: C[CH]C (isopropyl radical) + [CH2]C=C=O; 322
- C-C: [CH2]C(C)C + [CH]=C=O; 387
- C-H: [CH2]C(C)CC=C=O + [H] (hydrogen atom); 426
- C-H: C[C](C)CC=C=O + [H] (hydrogen atom); 407
- C-H: CC(C)[CH]C=C=O + [H] (hydrogen atom); 376
- C-H: CC(C)C[C]=C=O + [H] (hydrogen atom); 422

### CC(F)=C=O

- C-C: [CH3] (methyl radical) + O=C=[C]F; 393
- C-F: C[C]=C=O + [F] (fluorine atom); 420
- C-H: [CH2]C(F)=C=O + [H] (hydrogen atom); 333

### CC(N)=C=O

- C-C: [CH3] (methyl radical) + N[C]=C=O; 315
- C-N: C[C]=C=O + [NH2] (amino radical); 344
- C-H: [CH2]C(N)=C=O + [H] (hydrogen atom); 330
- N-H: CC([NH])=C=O + [H] (hydrogen atom); 335

### CC(O)=C=O

- C-C: [CH3] (methyl radical) + O=C=[C]O; 351
- C-O: C[C]=C=O + [OH] (hydroxyl radical); 363
- C-H: [CH2]C(O)=C=O + [H] (hydrogen atom); 329
- O-H: CC([O])=C=O + [H] (hydrogen atom); 290

### CCC(=C=O)CB(O)O

- C-C: [CH3] (methyl radical) + [CH2]C(=C=O)CB(O)O; 322
- C-C: [CH2]C (ethyl radical) + O=C=[C]CB(O)O; 364
- C-C: CC[C]=C=O + [CH2]B(O)O; 357
- C-B: [CH2]C(=C=O)CC + O[B]O; 386
- B-O: CCC(=C=O)C[B]O + [OH] (hydroxyl radical); 627
- C-H: [CH2]CC(=C=O)CB(O)O + [H] (hydrogen atom); 425
- C-H: C[CH]C(=C=O)CB(O)O + [H] (hydrogen atom); 363
- C-H: CCC(=C=O)[CH]B(O)O + [H] (hydrogen atom); 342
- O-H: CCC(=C=O)CB([O])O + [H] (hydrogen atom); 475